Isomers of C13H13FO3, calculated (isolated molecules, 298.15 K, ±0.012 eV)

isomer: ΔH relative to the lowest isomer listed (eV)
- CC(=O)O[C@@H]1CC[C@@H](c2ccc(F)cc2)C1=O: 0.000
- CC(=O)O[C@@H]1CC[C@H](c2ccc(F)cc2)C1=O: 0.001